## Computed reaction enthalpies from bond strengths (gas phase, 298.15 K, bond dissociation enthalpies in kcal/mol, from a machine-learned potential, ±0.5 kcal/mol)

C=CCC=NCSC + water (O) → methanol (CO) + C=CCC=NCS: ΔH 13.8 kcal/mol
  broken: C-S in C=CCC=NCSC 74.4, O-H in water (O) 118.6
  formed: C-O in methanol (CO) 91.8, S-H in C=CCC=NCS 87.4

CC(=O)COC(=O)C(O)Br + methane (C) → acetone (CC(C)=O) + COC(=O)C(O)Br: ΔH 2.3 kcal/mol
  broken: C-C in CC(=O)COC(=O)C(O)Br 82.2, C-H in methane (C) 104.7
  formed: C-C in acetone (CC(C)=O) 84.2, C-H in COC(=O)C(O)Br 100.4